Dissociation curves, calculated (isolated molecules, molecules kept rigid in the shapes that they have in contact, zero with the same shapes far apart, ±0.1 kcal/mol)

**Nc1cnco1 and CS, H···S**

distance (Å)	energy (kcal/mol)
2.23	-2.8
2.43	-4.5
2.63	-4.9
2.83	-4.7
3.03	-4.2
3.33	-3.3
3.63	-2.6
4.13	-1.6
4.63	-1.0
5.63	-0.5
6.63	-0.2
8.63	-0.1

**CCCN=C=O and Br, N···Br**

distance (Å)	energy (kcal/mol)
3.02	-1.9
3.22	-4.0
3.42	-4.5
3.62	-4.2
3.82	-3.7
4.12	-2.8
4.42	-2.0
4.92	-1.2
5.42	-0.7
6.42	-0.3
7.42	-0.1
9.42	0.0

**C=C(C)C[SiH3] and CC#N, Si···C**

distance (Å)	energy (kcal/mol)
3.16	-1.9
3.36	-3.3
3.56	-3.6
3.76	-3.4
3.96	-3.1
4.26	-2.4
4.56	-1.8
5.06	-1.2
5.56	-0.8
6.56	-0.4
7.56	-0.2
9.56	-0.1

**C=NCC(C)=O and Cc1ccccc1, C···C**

distance (Å)	energy (kcal/mol)
3.03	-2.8
3.23	-5.2
3.43	-5.8
3.63	-5.4
3.83	-4.8
4.13	-3.7
4.43	-2.8
4.93	-1.7
5.43	-1.1
6.43	-0.4
7.43	-0.2
9.43	-0.1